Calculated electron affinities of radicals (isolated molecules, 298.15 K, machine-learned potential, ±2 kJ/mol):

radical: anion, electron affinity (kJ/mol)
[NH]CCC(=O)C=CCO: [NH-]CCC(=O)C=CCO, 126.2
CN1CC(Cc2ccccc2)[CH]C1=O: CN1CC(Cc2ccccc2)[CH-]C1=O, 158.3
CC(=O)N1CCN([S])CC1: CC(=O)N1CCN([S-])CC1, 159.8
C=CCC(=N[O])P(C)C: C=CCC(=N[O-])P(C)C, 177.7
[CH2]C(=O)N1CCN(S)CC1: [CH2-]C(=O)N1CCN(S)CC1, 178.4
[CH2]C(=O)c1ccc2c(F)c[nH]c2c1: [CH2-]C(=O)c1ccc2c(F)c[nH]c2c1, 204.0
NCc1cocc1[S]: NCc1cocc1[S-], 229.1
NCCC(=O)C=CC[O]: NCCC(=O)C=CC[O-], 234.3
CN(C1CCCSCC1)C1(OCB(O)O)CSC[N]1: CN(C1CCCSCC1)C1(OCB(O)O)CSC[N-]1, 235.2
NC[CH]C(=O)C=CCO: NC[CH-]C(=O)C=CCO, 249.8
COC([O])CC(F)C(C)c1cc(C)c(C)c(C#CN(C)C)n1: COC([O-])CC(F)C(C)c1cc(C)c(C)c(C#CN(C)C)n1, 262.2
CC(=O)c1ccc2c(c1)[N]C=C2F: CC(=O)c1ccc2c(F)c[n-]c2c1, 278.9
[NH]C(=O)C(=C=O)CF: [NH-]C(=O)C(=C=O)CF, 312.6
CN(C1CCCSCC1)C1(OCB([O])O)CSCN1: CN(C1CCCSCC1)C1(OCB([O-])O)CSCN1, 327.4
FC(F)[N]c1nnns1: FC(F)[N-]c1nnns1, 371.8